# Computed electron affinities of radicals (isolated molecules, 298.15 K, ±0.02 eV)

| radical | anion | electron affinity (eV) |
| --- | --- | --- |
| [CH2]S(=O)(=O)c1cccc2ccccc12 | [CH2-]S(=O)(=O)c1cccc2ccccc12 | 2.461 |
| [NH]C(=O)COC(=O)CO | [NH-]C(=O)COC(=O)CO | 3.388 |
| NC(=O)[CH]OC(=O)CO | NC(=O)[CH-]OC(=O)CO | 1.966 |
| NC(=O)COC(=O)[CH]O | NC(=O)COC(=O)[CH-]O | 1.895 |
| NC(=O)COC(=O)C[O] | NC(=O)COC(=O)C[O-] | 3.258 |